A relaxed molecule: calculated positions (Å); atoms in the order of the SMILES, hydrogens last

CN(C)[C@@H]1C(=O)N[C@H]1c1ccc(N)cc1:

Double bond: C5=O6
Aromatic bonds: C9:C10, C9:C15, C10:C11, C11:C12, C12:C14, C14:C15

C1: at (1.103, -1.285, 2.258)
N2: at (1.698, -1.850, 1.057)
C3: at (1.720, -3.305, 1.144)
C4: at (0.952, -1.431, -0.100)
C5: at (1.597, -1.755, -1.463)
O6: at (1.977, -2.749, -2.027)
N7: at (1.586, -0.435, -1.812)
C8: at (1.120, 0.065, -0.514)
C9: at (-0.093, 0.942, -0.541)
C10: at (-1.167, 0.666, -1.388)
C11: at (-2.306, 1.456, -1.376)
C12: at (-2.402, 2.551, -0.513)
N13: at (-3.573, 3.310, -0.460)
C14: at (-1.331, 2.834, 0.333)
C15: at (-0.193, 2.036, 0.312)
H16: at (1.107, -0.197, 2.202)
H17: at (1.684, -1.590, 3.125)
H18: at (0.063, -1.619, 2.398)
H19: at (2.335, -3.599, 1.992)
H20: at (2.142, -3.721, 0.234)
H21: at (0.710, -3.720, 1.285)
H22: at (-0.110, -1.725, -0.064)
H23: at (2.013, 0.039, -2.591)
H24: at (1.922, 0.527, 0.066)
H25: at (-1.106, -0.171, -2.071)
H26: at (-3.130, 1.225, -2.038)
H27: at (-4.117, 3.295, -1.307)
H28: at (-3.445, 4.249, -0.121)
H29: at (-1.387, 3.680, 1.006)
H30: at (0.633, 2.277, 0.971)